Enthalpies of homolysis (calculated, gas phase, 298.15 K, ±0.03 eV):

CC(=O)c1nc2ccc(N(C)C)cc2[nH]1:

| bond | radicals formed | enthalpy of homolysis (eV) |
| --- | --- | --- |
| C-C | methyl radical, [CH3] + CN(C)c1ccc2nc([C]=O)[nH]c2c1 | 3.925 |
| C-C | acetyl radical, C[C]=O + CN(C)c1ccc2n[c][nH]c2c1 | 4.586 |
| C-N | CC(=O)c1nc2cc[c]cc2[nH]1 + C[N]C | 4.101 |
| C-N | C[N]c1ccc2nc(C(C)=O)[nH]c2c1 + methyl radical, [CH3] | 2.961 |
| C-H | [CH2]C(=O)c1nc2ccc(N(C)C)cc2[nH]1 + hydrogen atom, [H] | 4.138 |
| C-H | CC(=O)c1nc2[c]cc(N(C)C)cc2[nH]1 + hydrogen atom, [H] | 4.954 |
| C-H | CC(=O)c1nc2c[c]c(N(C)C)cc2[nH]1 + hydrogen atom, [H] | 4.823 |
| C-H | [CH2]N(C)c1ccc2nc(C(C)=O)[nH]c2c1 + hydrogen atom, [H] | 3.898 |
| C-H | CC(=O)c1nc2ccc(N(C)C)[c]c2[nH]1 + hydrogen atom, [H] | 4.896 |
| N-H | CC(=O)C1=Nc2ccc(N(C)C)cc2[N]1 + hydrogen atom, [H] | 4.155 |

CC(=O)c1nc2ccc(N)cc2[nH]1:

| bond | radicals formed | enthalpy of homolysis (eV) |
| --- | --- | --- |
| C-C | methyl radical, [CH3] + Nc1ccc2nc([C]=O)[nH]c2c1 | 3.930 |
| C-C | acetyl radical, C[C]=O + Nc1ccc2n[c][nH]c2c1 | 4.589 |
| C-N | CC(=O)c1nc2cc[c]cc2[nH]1 + amino radical, [NH2] | 4.518 |
| C-H | [CH2]C(=O)c1nc2ccc(N)cc2[nH]1 + hydrogen atom, [H] | 4.138 |
| C-H | CC(=O)c1nc2[c]cc(N)cc2[nH]1 + hydrogen atom, [H] | 4.968 |
| C-H | CC(=O)c1nc2c[c]c(N)cc2[nH]1 + hydrogen atom, [H] | 4.926 |
| N-H | CC(=O)c1nc2ccc([NH])cc2[nH]1 + hydrogen atom, [H] | 3.874 |
| C-H | CC(=O)c1nc2ccc(N)[c]c2[nH]1 + hydrogen atom, [H] | 4.972 |
| N-H | CC(=O)C1=Nc2ccc(N)cc2[N]1 + hydrogen atom, [H] | 4.213 |

CC(=O)c1nc2ccc([N+](=O)[O-])cc2[nH]1:

| bond | radicals formed | enthalpy of homolysis (eV) |
| --- | --- | --- |
| C-C | methyl radical, [CH3] + O=[C]c1nc2ccc([N+](=O)[O-])cc2[nH]1 | 3.985 |
| C-C | acetyl radical, C[C]=O + O=[N+]([O-])c1ccc2n[c][nH]c2c1 | 4.541 |
| C-H | [CH2]C(=O)c1nc2ccc([N+](=O)[O-])cc2[nH]1 + hydrogen atom, [H] | 4.134 |
| C-H | CC(=O)c1nc2[c]cc([N+](=O)[O-])cc2[nH]1 + hydrogen atom, [H] | 5.007 |
| C-H | CC(=O)c1nc2c[c]c([N+](=O)[O-])cc2[nH]1 + hydrogen atom, [H] | 5.021 |
| C-H | CC(=O)c1nc2ccc([N+](=O)[O-])[c]c2[nH]1 + hydrogen atom, [H] | 5.055 |
| N-H | CC(=O)C1=Nc2ccc([N+](=O)[O-])cc2[N]1 + hydrogen atom, [H] | 4.713 |
| C-N | CC(=O)c1nc2cc[c]cc2[nH]1 + O=[N+][O-] | 3.198 |

CC(=O)c1nc2ccccc2[nH]1:

| bond | radicals formed | enthalpy of homolysis (eV) |
| --- | --- | --- |
| C-C | methyl radical, [CH3] + O=[C]c1nc2ccccc2[nH]1 | 3.951 |
| C-C | acetyl radical, C[C]=O + [c]1nc2ccccc2[nH]1 | 4.554 |
| C-H | [CH2]C(=O)c1nc2ccccc2[nH]1 + hydrogen atom, [H] | 4.138 |
| C-H | CC(=O)c1nc2[c]cccc2[nH]1 + hydrogen atom, [H] | 4.973 |
| C-H | CC(=O)c1nc2c[c]ccc2[nH]1 + hydrogen atom, [H] | 4.909 |
| C-H | CC(=O)c1nc2cc[c]cc2[nH]1 + hydrogen atom, [H] | 4.906 |
| C-H | CC(=O)c1nc2ccc[c]c2[nH]1 + hydrogen atom, [H] | 4.938 |
| N-H | CC(=O)C1=Nc2ccccc2[N]1 + hydrogen atom, [H] | 4.594 |

CC(C)(C)c1ccc2nc(Br)[nH]c2c1:

| bond | radicals formed | enthalpy of homolysis (eV) |
| --- | --- | --- |
| C-C | methyl radical, [CH3] + C[C](C)c1ccc2nc(Br)[nH]c2c1 | 3.292 |
| C-C | tert-butyl radical, C[C](C)C + Brc1nc2cc[c]cc2[nH]1 | 4.282 |
| C-Br | CC(C)(C)c1ccc2n[c][nH]c2c1 + bromine atom, [Br] | 3.621 |
| C-H | [CH2]C(C)(C)c1ccc2nc(Br)[nH]c2c1 + hydrogen atom, [H] | 4.424 |
| C-H | CC(C)(C)c1[c]cc2nc(Br)[nH]c2c1 + hydrogen atom, [H] | 4.846 |
| C-H | CC(C)(C)c1c[c]c2nc(Br)[nH]c2c1 + hydrogen atom, [H] | 4.965 |
| N-H | CC(C)(C)c1ccc2c(c1)[N]C(Br)=N2 + hydrogen atom, [H] | 4.214 |
| C-H | CC(C)(C)c1[c]c2[nH]c(Br)nc2cc1 + hydrogen atom, [H] | 4.879 |

CC(C)(C)c1ccc2nc(C(N)=O)[nH]c2c1:

| bond | radicals formed | enthalpy of homolysis (eV) |
| --- | --- | --- |
| C-C | methyl radical, [CH3] + C[C](C)c1ccc2nc(C(N)=O)[nH]c2c1 | 3.281 |
| C-C | tert-butyl radical, C[C](C)C + NC(=O)c1nc2cc[c]cc2[nH]1 | 4.287 |
| C-C | CC(C)(C)c1ccc2n[c][nH]c2c1 + N[C]=O | 4.787 |
| C-N | CC(C)(C)c1ccc2nc([C]=O)[nH]c2c1 + amino radical, [NH2] | 4.611 |
| C-H | [CH2]C(C)(C)c1ccc2nc(C(N)=O)[nH]c2c1 + hydrogen atom, [H] | 4.425 |
| C-H | CC(C)(C)c1[c]cc2nc(C(N)=O)[nH]c2c1 + hydrogen atom, [H] | 4.844 |
| C-H | CC(C)(C)c1c[c]c2nc(C(N)=O)[nH]c2c1 + hydrogen atom, [H] | 4.955 |
| N-H | CC(C)(C)c1ccc2nc(C([NH])=O)[nH]c2c1 + hydrogen atom, [H] | 5.035 |
| N-H | CC(C)(C)c1ccc2c(c1)[N]C(C(N)=O)=N2 + hydrogen atom, [H] | 4.593 |
| C-H | CC(C)(C)c1[c]c2[nH]c(C(N)=O)nc2cc1 + hydrogen atom, [H] | 4.883 |